Bond dissociation enthalpies, computed (gas phase, 298.15 K, some bonds left out, ±0.6 kcal/mol)

CC(C)(C)c1cnc(Br)cn1:

bond: radicals formed, bond dissociation enthalpy (kcal/mol)
C-H: CC(C)(C)c1cnc(Br)[c]n1 + [H], 107.9
C-H: CC(C)(C)c1[c]nc(Br)cn1 + [H], 107.1
C-H: [CH2]C(C)(C)c1cnc(Br)cn1 + [H], 102.4
C-C: C[C](C)C + Brc1cn[c]cn1, 98.0
C-Br: CC(C)(C)c1cn[c]cn1 + [Br], 77.4
C-C: [CH3] + C[C](C)c1cnc(Br)cn1, 75.6

CSc1ccccc1C(=O)O:

C-H: CSc1ccc[c]c1C(=O)O + [H], 113.7
C-H: CSc1[c]cccc1C(=O)O + [H], 113.4
C-H: CSc1cc[c]cc1C(=O)O + [H], 113.3
C-H: CSc1c[c]ccc1C(=O)O + [H], 113.1
C-O: CSc1ccccc1[C]=O + [OH], 107.2
C-C: CSc1[c]cccc1 + O=[C]O, 101.8
O-H: CSc1ccccc1C([O])=O + [H], 99.5
C-H: [CH2]Sc1ccccc1C(=O)O + [H], 96.5
C-S: C[S] + O=C(O)c1[c]cccc1, 82.9
C-S: [CH3] + O=C(O)c1ccccc1[S], 67.3

C=CCNC(=O)c1cccc(C(N)=O)c1:

C-H: C=CCNC(=O)c1c[c]cc(C(N)=O)c1 + [H], 113.0
C-H: C=CCNC(=O)c1[c]ccc(C(N)=O)c1 + [H], 111.0
C-H: C=CCNC(=O)c1cc[c]c(C(N)=O)c1 + [H], 111.0
C-H: [CH]=CCNC(=O)c1cccc(C(N)=O)c1 + [H], 111.0
N-H: C=CCNC(=O)c1cccc(C([NH])=O)c1 + [H], 110.7
C-H: C=CCNC(=O)c1[c]c(C(N)=O)ccc1 + [H], 110.3
C-H: C=[C]CNC(=O)c1cccc(C(N)=O)c1 + [H], 109.3
N-H: C=CC[N]C(=O)c1cccc(C(N)=O)c1 + [H], 106.4
C-C: C=CCN[C]=O + NC(=O)c1c[c]ccc1, 101.7
C-C: C=CCNC(=O)c1c[c]ccc1 + N[C]=O, 101.0
C-N: C=CCNC(=O)c1cccc([C]=O)c1 + [NH2], 98.7
C-N: C=CC[NH] + NC(=O)c1cccc([C]=O)c1, 97.2
C-C: [CH]=C + [CH2]NC(=O)c1cccc(C(N)=O)c1, 93.2
C-N: [CH2]C=C + [NH]C(=O)c1cccc(C(N)=O)c1, 80.0
C-H: C=C[CH]NC(=O)c1cccc(C(N)=O)c1 + [H], 79.2

C=CCOC=O:

C-H: [CH]=CCOC=O + [H], 111.4
C-H: C=[C]COC=O + [H], 109.7
C-O: C=CC[O] + [CH]=O, 99.9
C-C: [CH]=C + [CH2]OC=O, 99.5
C-H: C=CCO[C]=O + [H], 99.0
C-H: C=C[CH]OC=O + [H], 83.6
C-O: [CH2]C=C + [O]C=O, 76.3

C1CCC2CCCC3CNCCC23CC1:

C-H: [CH]1CNCC2CCCC3CCCCCC132 + [H], 100.2
C-H: [CH]1CCC2CCCCCC23CCNCC13 + [H], 98.8
C-H: [CH]1CC2CCCCCC23CCNCC3C1 + [H], 98.3
C-H: C1CCC2CCC[C]3CNCCC32CC1 + [H], 97.3
C-H: [CH]1CCC2CNCCC23CCCCCC13 + [H], 97.2
C-H: [CH]1CCCC23CCNCC2CCCC3C1 + [H], 97.2
C-H: [CH]1CCCCC23CCNCC2CCCC13 + [H], 96.8
C-H: C1CC[C]2CCCC3CNCCC23CC1 + [H], 95.3
C-H: [CH]1CCC2CCCC3CNCCC23CC1 + [H], 95.3
C-H: [CH]1CCCC2CCCC3CNCCC23C1 + [H], 94.7
C-H: [CH]1CCCCC2CCCC3CNCCC123 + [H], 94.4
N-H: C1CCC2CCCC3C[N]CCC23CC1 + [H], 94.4
C-H: [CH]1NCCC23CCCCCC2CCCC13 + [H], 90.7
C-H: [CH]1CC23CCCCCC2CCCC3CN1 + [H], 89.7

CS(=O)(=O)CC(=O)OCC=O:

C-H: [CH2]S(=O)(=O)CC(=O)OCC=O + [H], 104.7
C-O: CS(=O)(=O)C[C]=O + [O]CC=O, 101.7
C-H: CS(=O)(=O)[CH]C(=O)OCC=O + [H], 99.9
C-C: [CH2]S(C)(=O)=O + O=[C]OCC=O, 95.6
C-H: CS(=O)(=O)CC(=O)O[CH]C=O + [H], 91.0
C-H: CS(=O)(=O)CC(=O)OC[C]=O + [H], 89.9
C-O: CS(=O)(=O)CC([O])=O + [CH2]C=O, 82.9
C-C: [CH2]OC(=O)CS(C)(=O)=O + [CH]=O, 81.5
C-S: [CH3] + O=CCOC(=O)C[S](=O)=O, 74.2
C-S: C[S](=O)=O + [CH2]C(=O)OCC=O, 65.7

CC(=O)Nc1cc(Cl)ncc1C(=O)Cl:

C-N: CC([NH])=O + O=C(Cl)c1[c]cc(Cl)nc1, 114.8
C-H: CC(=O)Nc1[c]c(Cl)ncc1C(=O)Cl + [H], 114.2
N-H: CC(=O)[N]c1cc(Cl)ncc1C(=O)Cl + [H], 108.8
C-H: CC(=O)Nc1cc(Cl)n[c]c1C(=O)Cl + [H], 107.4
C-C: CC(=O)Nc1[c]cnc(Cl)c1 + O=[C]Cl, 103.3
C-H: [CH2]C(=O)Nc1cc(Cl)ncc1C(=O)Cl + [H], 97.8
C-Cl: CC(=O)Nc1c[c]ncc1C(=O)Cl + [Cl], 93.4
C-N: C[C]=O + [NH]c1cc(Cl)ncc1C(=O)Cl, 91.8
C-C: [CH3] + O=[C]Nc1cc(Cl)ncc1C(=O)Cl, 90.3
C-Cl: CC(=O)Nc1cc(Cl)ncc1[C]=O + [Cl], 82.8

C#CC1CCC(C(=O)OC)N(CCCc2ccccc2)C1:

C-H: [C]#CC1CCC(C(=O)OC)N(CCCc2ccccc2)C1 + [H], 133.5
C-C: [C]#C + COC(=O)C1CC[CH]CN1CCCc1ccccc1, 125.3
C-H: C#CC1CCC(C(=O)OC)N(CCCc2[c]cccc2)C1 + [H], 113.5
C-H: C#CC1CCC(C(=O)OC)N(CCCc2cc[c]cc2)C1 + [H], 112.6
C-H: C#CC1CCC(C(=O)OC)N(CCCc2c[c]ccc2)C1 + [H], 112.0
C-C: C#CC1CCC(C(=O)OC)N(CC[CH2])C1 + [c]1ccccc1, 103.3
C-H: C#CC1C[CH]C(C(=O)OC)N(CCCc2ccccc2)C1 + [H], 101.3
C-H: C#CC1[CH]CC(C(=O)OC)N(CCCc2ccccc2)C1 + [H], 100.6
C-H: C#CC1CCC(C(=O)O[CH2])N(CCCc2ccccc2)C1 + [H], 99.6
C-O: C#CC1CCC([C]=O)N(CCCc2ccccc2)C1 + C[O], 98.7
C-H: C#CC1CCC(C(=O)OC)N(C[CH]Cc2ccccc2)C1 + [H], 98.3
C-H: C#CC1CCC(C(=O)OC)N([CH]CCc2ccccc2)C1 + [H], 92.9
C-H: C#CC1[CH]N(CCCc2ccccc2)C(C(=O)OC)CC1 + [H], 90.8
C-H: C#CC1CCC(C(=O)OC)N(CC[CH]c2ccccc2)C1 + [H], 89.5
C-H: C#C[C]1CCC(C(=O)OC)N(CCCc2ccccc2)C1 + [H], 88.5
C-C: C#CC1CCC(C(=O)OC)N([CH2])C1 + [CH2]Cc1ccccc1, 84.2
C-C: C#CC1CC[CH]N(CCCc2ccccc2)C1 + CO[C]=O, 83.8
C-N: C#CC1CCC(C(=O)OC)[N]C1 + [CH2]CCc1ccccc1, 81.9
C-C: C#CC1CCC(C(=O)OC)N(C[CH2])C1 + [CH2]c1ccccc1, 78.5